Effects of one substituent, computed (isolated molecules, 298.15 K, ±0.5 kcal/mol)

**Addition of hydrogen cyanide to the carbonyl group with C#N**

substituent: molecule; product; reaction enthalpy (kcal/mol)
methoxy: COCC(=O)CP(C)(C)=O; COCC(O)(C#N)CP(C)(C)=O; -14.7
H: CC(=O)CP(C)(C)=O; CC(O)(C#N)CP(C)(C)=O; -13.1
acetamido: CC(=O)NCC(=O)CP(C)(C)=O; CC(=O)NCC(O)(C#N)CP(C)(C)=O; -13.0
nitro: CP(C)(=O)CC(=O)C[N+](=O)[O-]; CP(C)(=O)CC(O)(C#N)C[N+](=O)[O-]; -13.0
trifluoromethyl: CP(C)(=O)CC(=O)CC(F)(F)F; CP(C)(=O)CC(O)(C#N)CC(F)(F)F; -12.2
aminomethyl: CP(C)(=O)CC(=O)CCN; CP(C)(=O)CC(O)(C#N)CCN; -12.1
hydroxymethyl: CP(C)(=O)CC(=O)CCO; CP(C)(=O)CC(O)(C#N)CCO; -10.5
benzyl: CP(C)(=O)CC(=O)CCc1ccccc1; CP(C)(=O)CC(O)(C#N)CCc1ccccc1; -10.5

**Bond dissociation enthalpy**

substituent: molecule; product; bond dissociation enthalpy (kcal/mol)
trimethylsilyl: C[Si](C)(C)CCC=O; C[Si](C)(C)C[CH]C=O + [H]; 85.7
silyl: O=CCC[SiH3]; O=C[CH]C[SiH3] + [H]; 87.5
4-aminophenyl: Nc1ccc(CCC=O)cc1; Nc1ccc(C[CH]C=O)cc1 + [H]; 90.2
hydroxymethyl: O=CCCCO; O=C[CH]CCO + [H]; 90.3
4-methoxyphenyl: COc1ccc(CCC=O)cc1; COc1ccc(C[CH]C=O)cc1 + [H]; 90.3
ethyl: CCCCC=O; CCC[CH]C=O + [H]; 90.5
phenyl: O=CCCc1ccccc1; O=C[CH]Cc1ccccc1 + [H]; 90.5
4-fluorophenyl: O=CCCc1ccc(F)cc1; O=C[CH]Cc1ccc(F)cc1 + [H]; 90.6
4-chlorophenyl: O=CCCc1ccc(Cl)cc1; O=C[CH]Cc1ccc(Cl)cc1 + [H]; 90.6
aminomethyl: NCCCC=O; NCC[CH]C=O + [H]; 90.8
4-pyridyl: O=CCCc1ccncc1; O=C[CH]Cc1ccncc1 + [H]; 90.8
allyl: C=CCCCC=O; C=CCC[CH]C=O + [H]; 90.9
benzyl: O=CCCCc1ccccc1; O=C[CH]CCc1ccccc1 + [H]; 91.1
carboxymethyl: O=CCCCC(=O)O; O=C[CH]CCC(=O)O + [H]; 91.1
fluoromethyl: O=CCCCF; O=C[CH]CCF + [H]; 91.5
methoxy: COCCC=O; COC[CH]C=O + [H]; 91.8
chloro: O=CCCCl; O=C[CH]CCl + [H]; 92.2
acetyl: CC(=O)CCC=O; CC(=O)C[CH]C=O + [H]; 92.3
trifluoromethoxy: O=CCCOC(F)(F)F; O=C[CH]COC(F)(F)F + [H]; 92.9
cyano: N#CCCC=O; N#CC[CH]C=O + [H]; 93.0

tert-butyl: CC(C)(C)c1ncc(C=O)cn1; CC(C)(C)c1n[c]c(C=O)cn1 + [H]; 105.7
isopropyl: CC(C)c1ncc(C=O)cn1; CC(C)c1n[c]c(C=O)cn1 + [H]; 105.9
phenyl: O=Cc1cnc(-c2ccccc2)nc1; O=Cc1[c]nc(-c2ccccc2)nc1 + [H]; 105.9
vinyl: C=Cc1ncc(C=O)cn1; C=Cc1n[c]c(C=O)cn1 + [H]; 106.0
cyclopropyl: O=Cc1cnc(C2CC2)nc1; O=Cc1[c]nc(C2CC2)nc1 + [H]; 106.1
ethyl: CCc1ncc(C=O)cn1; CCc1n[c]c(C=O)cn1 + [H]; 106.1
methyl: Cc1ncc(C=O)cn1; Cc1n[c]c(C=O)cn1 + [H]; 106.1
aminomethyl: NCc1ncc(C=O)cn1; NCc1n[c]c(C=O)cn1 + [H]; 106.2
acetyl: CC(=O)c1ncc(C=O)cn1; CC(=O)c1n[c]c(C=O)cn1 + [H]; 106.3
methoxy: COc1ncc(C=O)cn1; COc1n[c]c(C=O)cn1 + [H]; 106.5
methylthio: CSc1ncc(C=O)cn1; CSc1n[c]c(C=O)cn1 + [H]; 106.5
amino: Nc1ncc(C=O)cn1; Nc1n[c]c(C=O)cn1 + [H]; 106.5
carbamoyl: NC(=O)c1ncc(C=O)cn1; NC(=O)c1n[c]c(C=O)cn1 + [H]; 106.6
ethynyl: C#Cc1ncc(C=O)cn1; C#Cc1n[c]c(C=O)cn1 + [H]; 106.7
acetamido: CC(=O)Nc1ncc(C=O)cn1; CC(=O)Nc1n[c]c(C=O)cn1 + [H]; 106.9
trifluoromethyl: O=Cc1cnc(C(F)(F)F)nc1; O=Cc1[c]nc(C(F)(F)F)nc1 + [H]; 107.8
methylsulfonyl: CS(=O)(=O)c1ncc(C=O)cn1; CS(=O)(=O)c1n[c]c(C=O)cn1 + [H]; 107.8
nitro: O=Cc1cnc([N+](=O)[O-])nc1; O=Cc1[c]nc([N+](=O)[O-])nc1 + [H]; 108.3
bromo: O=Cc1cnc(Br)nc1; O=Cc1[c]nc(Br)nc1 + [H]; 109.3
chloro: O=Cc1cnc(Cl)nc1; O=Cc1[c]nc(Cl)nc1 + [H]; 109.4